# Bonds broken and formed, calculated (gas phase, 298.15 K, bond dissociation enthalpies in kcal/mol, from a machine-learned potential, ±0.5 kcal/mol)

COC(=O)C(N)C#N + water (O) -> N#CC(N)O + methyl formate (COC=O); broken C-C in COC(=O)C(N)C#N 73.2, O-H in water (O) 118.6; formed C-O in N#CC(N)O 80.5, C-H in methyl formate (COC=O) 99.4; ΔH 191.8 - 179.9 = 11.9 kcal/mol

C#CC1(C)CCCNC1 + hydrogen peroxide (OO) -> hydroxyacetylene (C#CO) + CC1(O)CCCNC1; broken C-C in C#CC1(C)CCCNC1 124.5, O-O in hydrogen peroxide (OO) 50.1; formed C-O in hydroxyacetylene (C#CO) 122.4, C-O in CC1(O)CCCNC1 99.9; ΔH 174.6 - 222.3 = -47.7 kcal/mol